## Electron affinities of radicals (calculated, gas phase, 298.15 K, machine-learned potential, ±0.6 kcal/mol)

| radical | anion | electron affinity (kcal/mol) |
| --- | --- | --- |
| [CH2]C(=O)c1cccc(OCC=O)c1 | [CH2-]C(=O)c1cccc(OCC=O)c1 | 52.5 |
| CC(=O)c1cccc(O[CH]C=O)c1 | CC(=O)c1cccc(O[CH-]C=O)c1 | 49.6 |